# Computed electron affinities of radicals (gas phase, 298.15 K, from a machine-learned potential, ±0.02 eV)

radical             anion                electron affinity (eV)
CC(C)C1CCC([NH])C1  CC(C)C1CCC([NH-])C1  0.869